**Tautomers (calculated, isolated molecules, 298.15 K, ±0.014 to 0.03 eV)**

tautomer A: tautomer B, ΔH (A to B) (eV), ΔG (A to B) (eV)
CS(=O)(=O)COC(O)=C(O)Cl: CS(=O)(=O)COC(=O)C(O)Cl, -1.110, -1.116
CS(=O)(=O)COC(O)C(=O)Cl: CS(=O)(=O)COC(=O)C(O)Cl, -0.305, -0.297
C=C(O)OC=CCC(C)C: CC(=O)OC=CCC(C)C, -1.123, -1.140
CC(O)=Nc1cccc(C(=O)OCC2CC2)c1: CC(=O)Nc1cccc(C(=O)OCC2CC2)c1, -0.434, -0.460
C=C(O)Nc1cccc(C(=O)OCC2CC2)c1: CC(=O)Nc1cccc(C(=O)OCC2CC2)c1, -1.059, -1.076
O=c1[nH]cccc1Cl: Oc1ncccc1Cl, -0.015, -0.009
S=C1CC(=S)NN1: Sc1cc(S)[nH]n1, -0.532, -0.588
S=C1CC(S)=NN1: Sc1cc(S)[nH]n1, -0.264, -0.291
S=c1cc(S)[nH][nH]1: Sc1cc(S)[nH]n1, -0.506, -0.539
SC1=NN=C(S)C1: Sc1cc(S)[nH]n1, -0.628, -0.664